## Computed molecules in contact (isolated molecules, best geometry found, against the relaxed molecules far apart, machine-learned potential, ±0.1 kcal/mol)

| pair | interaction energy (kcal/mol) | closest contact |
| --- | --- | --- |
| C=C(C)CC with c1ccoc1 (furan) | -3.0 | H···H 2.75 Å |
| C=C(O)CF with c1cnc[nH]1 | -10.5 | H···N 1.83 Å |
| C[C@@H](F)Br with CC#N (acetonitrile) | -4.9 | H···N 2.57 Å |
| O[C@@H](CS)CCl with S (hydrogen sulfide) | -2.9 | O···H 2.34 Å |